Heats of reaction, calculated (gas phase, 298.15 K, ±0.03 eV)

reaction,reaction enthalpy (eV)
Clc1ccc2ccc(Cc3ccccc3)nc2c1 + ClCl (chlorine) ⇌ Clc1ccc(Cc2ccc3ccc(Cl)cc3n2)cc1 + Cl (hydrogen chloride),-1.276
Clc1ccc2ccccc2n1 + O[N+](=O)[O-] (nitric acid) ⇌ O=[N+]([O-])c1ccc2ccc(Cl)nc2c1 + O (water),-1.255
Clc1ccc2cccnc2c1 + O[N+](=O)[O-] (nitric acid) ⇌ O=[N+]([O-])c1cc(Cl)cc2ncccc12 + O (water),-1.096